**Calculated electron affinities of radicals (isolated molecules, 298.15 K, ±0.5 kcal/mol)**

radical: anion | electron affinity (kcal/mol)
C=CCC#C[CH]C=O: C=CCC#C[CH-]C=O | 48.3